## Calculated electron affinities of radicals (gas phase, 298.15 K, from a machine-learned potential, ±0.02 eV)

| radical | anion | electron affinity (eV) |
| --- | --- | --- |
| O=C(OCBr)[C](O)C(F)(F)F | O=C(OCBr)[C-](O)C(F)(F)F | 2.537 |
| COc1ccc(C(=O)C(=O)[S])cc1 | COc1ccc(C(=O)C(=O)[S-])cc1 | 3.280 |
| [O]C(C(=O)OCBr)C(F)(F)F | O=C(OCBr)C([O-])C(F)(F)F | 3.446 |